**Computed geometry (gas phase, Å, at the energy minimum)**

COC(=O)NCc1ccc(C#N)cc1F, C10H9FN2O2:

24
C10H9FN2O2
C 0.103 -2.091 0.863
H -0.598 -0.884 2.331
N 0.204 -1.072 1.758
C 1.187 0.843 -0.887
H -2.008 -4.493 0.602
O -0.971 -2.854 1.132
H 1.308 0.531 2.433
F -0.744 1.984 1.930
C 1.156 -0.010 1.503
C 0.733 1.702 -1.879
C 0.705 0.931 0.416
C -0.697 3.561 -2.587
N -1.080 4.281 -3.409
C -1.122 -3.974 0.256
H 1.109 1.626 -2.888
H -1.471 3.517 -0.014
C -0.730 2.777 -0.272
H -0.252 -4.621 0.314
C -0.254 1.901 0.680
C -0.223 2.669 -1.569
H -1.251 -3.638 -0.769
H 1.912 0.076 -1.121
H 2.098 -0.468 1.213
O 0.885 -2.297 -0.037

Rotational constants (GHz): 1.088, 0.312, 0.282

COC(=O)NN[C@H]1C[C@H]2C[C@H]2C1, C8H14N2O2:

26
C8H14N2O2
C -1.661 0.022 3.349
C -0.055 0.222 0.591
H 0.881 -0.324 0.430
H -0.829 -1.979 2.846
H -0.594 1.947 1.773
H 2.381 0.304 -4.525
H -1.899 -0.282 4.358
O 0.679 -0.453 -3.609
N -0.325 0.250 -1.755
H -1.046 -1.717 0.406
H 0.309 1.756 -0.681
C -1.152 -0.784 0.958
H -2.371 0.701 2.895
N -0.389 1.025 -0.585
H -1.165 0.216 -2.304
C 1.887 -0.647 -4.348
C -0.994 -0.985 2.457
H 2.561 -1.304 -3.806
C 0.864 0.127 -2.408
H 1.583 -1.101 -5.284
C 0.108 1.111 1.828
O 1.933 0.480 -1.967
H 1.114 1.523 1.895
H -2.128 -0.360 0.711
C -0.212 0.194 2.998
H 0.522 0.058 3.777

Rotational constants (GHz): 3.029, 0.392, 0.379

COC(=O)NN[C@@H]1C[C@H]2C[C@H]2C1, C8H14N2O2:

26
C8H14N2O2
C 0.275 0.054 -1.806
C -0.693 1.995 -0.699
H -0.535 0.675 -3.803
H 1.276 0.399 -2.074
O 0.011 -0.583 2.589
H -1.388 2.293 0.088
C -2.182 0.643 -2.304
H 1.780 -3.600 3.766
H -2.929 0.717 -3.080
H 0.278 -1.037 -1.816
H 0.822 1.283 1.261
H -1.574 2.763 -2.613
H -0.819 -0.024 0.063
C -0.080 0.618 -0.425
N 1.532 -0.501 0.893
H 0.110 2.735 -0.744
H 1.173 -2.057 4.426
N 1.097 0.755 0.438
H 2.482 -0.740 0.676
H 0.116 -3.057 3.416
C -1.341 1.867 -2.059
O 1.670 -2.117 2.411
C 1.143 -2.743 3.584
C -0.742 0.663 -2.744
C 0.984 -1.027 2.022
H -2.465 0.024 -1.465

Rotational constants (GHz): 2.558, 0.410, 0.407